Isomers (computed, isolated molecules, 298.15 K)

**C4H4BN5O3 (±0.02 eV)**

| isomer | ΔH relative to the lowest isomer listed (eV) |
| --- | --- |
| N#COB(O)n1ncnc1C(N)=O | 0.000 |
| C#Cc1nnnn1/C=N/OB(O)O | 4.076 |

**C14H16O2S (±0.012 eV)**

| isomer | ΔH relative to the lowest isomer listed (eV) |
| --- | --- |
| C=C[C@H](Oc1ccccc1)S/C=C\CC(C)=O | 0.000 |
| C=C[C@H](Oc1ccccc1)S/C=C/CC(C)=O | 0.014 |

**C4H10BNO3S (±0.02 eV)**

| isomer | ΔH relative to the lowest isomer listed (eV) |
| --- | --- |
| CC(=O)NCSCB(O)O | 0.000 |
| CSCC(=O)NCB(O)O | 0.144 |
| CSCN(C=O)CB(O)O | 0.640 |
| CSCOC(=N)CB(O)O | 0.822 |
| N[C@H]1CO[C@@H](B(O)O)SC1 | 1.083 |
| C/N=C(\CB(O)O)[S@](C)=O | 1.684 |